# Electron affinities of radicals (computed, isolated molecules, 298.15 K, from a machine-learned potential, ±1.9 kJ/mol)

radical,anion,electron affinity (kJ/mol)
CCCSC(=O)[CH]S,CCCSC(=O)[CH-]S,194.4
CCCSC(=O)C[S],CCCSC(=O)C[S-],245.2